Distorted molecules, computed positions (bohr), displacements from the relaxed shape (bohr), forces (hartree/bohr, ±0.00018) and work on the way back, half of force times distance (hartree). Atoms in the order of the SMILES, hydrogens last

# CC(C)(C)C1CCC1

24
positions, displacements, forces, work
C 0.227 3.761 1.246 -0.013 -0.038 0.020 -0.0098 0.0337 -0.0272 0.0008
C -1.037 1.325 0.551 0.008 0.015 0.019 0.0037 -0.0054 -0.0115 0.0001
C -3.416 1.891 -1.081 -0.028 0.047 -0.014 0.0373 -0.0291 -0.0091 0.0011
C -1.870 -0.005 2.932 -0.024 0.038 -0.019 0.0278 -0.0261 0.0070 0.0009
C 0.912 -0.236 -0.973 0.117 0.015 0.077 -0.0539 -0.0076 -0.0125 0.0037
C 3.285 -1.348 0.085 -0.009 -0.066 0.018 0.0331 0.0234 -0.0081 0.0010
C 3.020 -3.588 -1.741 -0.006 -0.031 0.000 -0.0125 0.0024 0.0171 0.0000
C 0.152 -2.956 -1.838 -0.018 0.021 0.062 0.0190 0.0066 -0.0270 0.0009
H -1.075 5.027 2.229 -0.033 0.013 -0.059 0.0001 -0.0007 0.0021 0.0001
H 1.863 3.547 2.380 -0.045 0.084 -0.010 0.0169 -0.0058 0.0124 0.0007
H 0.808 4.811 -0.513 -0.025 -0.004 -0.044 -0.0038 -0.0098 0.0153 0.0003
H -2.894 2.779 -2.859 -0.016 -0.044 -0.049 -0.0005 0.0056 0.0008 0.0001
H -4.680 2.982 -0.030 0.047 -0.046 0.009 -0.0211 0.0210 0.0137 0.0009
H -4.315 0.114 -1.559 0.032 0.023 0.019 -0.0042 -0.0040 -0.0007 0.0001
H -0.209 -0.449 4.186 0.028 -0.022 0.009 -0.0152 0.0061 -0.0104 0.0003
H -2.776 -1.820 2.536 0.019 0.006 -0.013 -0.0014 0.0030 -0.0004 0.0000
H -3.137 1.140 3.977 0.027 -0.001 -0.028 -0.0138 0.0115 0.0113 0.0004
H 1.237 0.784 -2.716 -0.026 -0.067 0.021 0.0081 0.0066 -0.0037 0.0004
H 3.029 -1.839 2.022 -0.017 0.040 -0.001 0.0007 -0.0082 0.0141 0.0002
H 4.969 -0.106 -0.108 -0.007 0.003 -0.032 -0.0066 -0.0113 0.0045 0.0001
H 3.568 -5.414 -1.026 -0.034 -0.005 0.030 0.0023 -0.0065 -0.0010 0.0000
H 3.912 -3.179 -3.502 -0.043 0.006 0.037 0.0071 0.0007 -0.0122 0.0004
H -0.832 -4.007 -0.476 0.028 -0.011 -0.039 -0.0140 -0.0116 0.0239 0.0006
H -0.792 -3.263 -3.651 -0.011 -0.027 0.052 0.0007 0.0058 0.0017 0.0000

Sum of the work: 0.0132 hartree. Energy above the relaxed shape: 0.0130 hartree

# O/C(=C/[C@H]1CO1)C1CC1

19
positions, displacements, forces, work
O -1.361 1.888 3.678 -0.216 0.298 0.109 0.6087 -0.1090 -0.1114 0.0881
C -0.637 0.587 1.191 -0.097 -0.116 -0.029 0.0245 0.0555 0.0973 0.0058
C -2.288 0.483 -0.631 -0.051 -0.135 0.027 -0.0571 0.0344 0.0019 0.0008
C -1.846 -0.375 -3.132 -0.095 -0.049 0.090 0.0576 -0.0346 -0.0657 0.0048
C -3.918 -1.184 -4.760 -0.096 -0.027 0.096 0.1092 0.0161 -0.0381 0.0073
O -2.719 1.163 -5.620 -0.069 -0.074 -0.353 0.0106 -0.0205 0.0518 0.0087
C 2.073 0.052 1.213 -0.045 0.163 0.124 0.0018 -0.0680 -0.0543 0.0089
C 4.150 1.015 2.683 0.072 -0.220 0.016 -0.0371 0.1334 0.0586 0.0155
C 3.473 -1.366 3.577 0.168 0.033 0.233 0.0127 -0.0816 -0.0614 0.0074
H -2.706 2.061 3.824 0.183 -0.036 0.258 -0.5864 0.0704 0.0523 0.0482
H -4.189 1.359 -0.158 -0.056 0.042 0.153 0.0226 -0.0158 -0.0111 0.0018
H 0.358 -1.310 -3.512 0.265 -0.178 0.075 -0.0739 0.0282 0.0083 0.0120
H -5.652 -0.877 -4.297 0.085 0.191 -0.157 -0.1074 0.0145 0.0386 0.0062
H -3.645 -2.596 -6.109 -0.172 -0.039 0.198 0.0051 -0.0277 -0.0144 0.0013
H 2.655 -0.903 -0.647 -0.079 -0.147 0.093 -0.0083 0.0179 0.0312 -0.0005
H 3.348 2.710 3.976 -0.064 -0.032 0.109 0.0237 -0.0391 -0.0260 0.0015
H 5.780 1.678 1.802 -0.126 0.158 -0.010 0.0297 -0.0050 -0.0126 0.0022
H 2.089 -1.724 4.898 -0.035 -0.095 -0.092 -0.0159 0.0000 0.0377 0.0015
H 4.578 -3.102 2.852 -0.024 -0.180 -0.110 -0.0200 0.0308 0.0173 0.0035

Sum of the work: 0.2253 hartree. Energy above the relaxed shape: 0.2090 hartree